**Enthalpies of isomers of C8H13NOS, computed (isolated molecules, 298.15 K, from a machine-learned potential, ±0.2 kcal/mol)**

| isomer | relative enthalpy (kcal/mol) |
| --- | --- |
| CS/C=C\[C@@H]1C[C@@H]1NC(C)=O | 0.0 |
| CS/C=C\[C@@H]1C[C@H]1NC(C)=O | 0.1 |
| CS/C=C/[C@@H]1C[C@H]1NC(C)=O | 0.8 |
| CS/C=C/[C@@H]1C[C@@H]1NC(C)=O | 1.2 |